Calculated forces (eV/Å, ±0.009) and positions (Å), distorted molecules. Atoms in the order of the SMILES, hydrogens last

C=C(C)C#CCOC

Energy above the relaxed shape: 5.939 eV

18
forces, positions
C -8.779 -9.553 0.978 1.171 2.843 -0.300
C -5.486 9.578 1.425 1.237 1.311 -0.541
C -0.926 -7.110 2.890 2.383 0.815 -1.034
C 7.124 4.119 -0.530 -0.019 0.642 -0.646
C -8.712 -7.070 3.325 -0.949 0.037 -0.369
C 2.308 -0.137 -6.303 -2.166 -0.985 -0.025
O -2.277 4.864 -5.593 -1.848 -2.393 0.328
C -0.784 -6.159 9.296 -1.220 -2.217 1.415
H 6.328 4.580 -0.708 1.877 3.452 -0.389
H 2.242 -1.127 -0.772 0.134 3.293 0.038
H 7.447 6.867 -0.569 3.102 1.375 -1.014
H -0.482 -2.255 -4.531 2.300 0.304 -1.865
H -0.500 -0.543 0.261 2.825 0.061 -0.363
H -0.875 0.541 1.579 -2.424 -1.153 -1.126
H -0.698 -0.079 0.876 -2.895 -0.475 0.547
H 1.169 1.449 0.257 -1.107 -3.324 1.728
H 2.975 1.730 -1.017 -0.412 -1.654 1.665
H -0.072 0.307 -0.864 -1.886 -1.947 2.304

CO/C(CC(C)=O)=N/CF

Energy above the relaxed shape: 2.882 eV

20
forces, positions
C -10.794 -0.927 -4.499 -0.514 -2.119 2.383
O -0.195 -4.410 1.523 -0.718 -1.717 0.953
C 1.880 3.189 -1.701 -0.478 -0.524 0.641
C -4.895 -0.552 1.235 -0.381 -0.299 -0.848
C -2.660 -0.253 -2.895 0.780 0.270 -1.413
C 4.669 5.440 -0.323 0.632 0.777 -2.785
O 6.185 0.327 3.146 1.774 0.240 -0.842
N 0.338 1.607 0.985 -0.207 0.317 1.528
C -1.023 -0.702 -0.003 0.193 1.650 1.233
F 0.152 0.024 0.482 -0.305 2.183 0.029
H 1.007 0.932 1.175 -0.930 -3.151 2.260
H 9.058 1.387 2.724 0.293 -1.862 2.739
H -0.285 -1.252 -0.363 -1.148 -1.385 2.954
H 0.470 -1.104 -0.686 -0.725 -1.198 -1.303
H -0.164 0.365 0.260 -1.218 0.329 -1.155
H -1.627 -1.622 -1.796 0.294 0.097 -3.461
H -3.475 -0.586 1.078 1.844 1.012 -3.170
H 0.604 -2.511 -0.243 0.140 1.856 -2.774
H -1.036 0.846 0.574 -0.101 2.268 2.038
H 1.790 -0.198 -0.671 1.234 1.739 1.244

O=[N+]([O-])c1ccc(/C=C/[C@@H]2C[C@@H]2S)cc1

Energy above the relaxed shape: 1.799 eV

26
forces, positions
O 0.018 -0.795 0.891 1.161 1.080 -5.581
N -1.451 1.816 0.270 1.654 0.377 -4.681
O 1.883 -1.330 -0.402 2.697 -0.183 -4.769
C -0.623 1.651 -3.115 0.980 0.342 -3.323
C -0.876 -0.547 0.786 1.648 -0.302 -2.311
C -0.331 1.384 -1.781 0.974 -0.342 -1.070
C 0.089 0.104 0.309 -0.239 0.379 -0.932
C 0.331 0.480 -1.669 -0.934 0.419 0.408
C -1.215 -1.426 1.961 -0.353 0.043 1.542
C 3.935 -1.359 -0.077 -1.179 0.022 2.840
C 2.318 -4.139 -3.192 -0.419 0.339 4.107
C 5.444 2.593 -3.930 -1.038 -1.118 3.931
S -1.449 0.767 0.208 0.209 -2.452 3.589
C -0.447 -0.502 0.678 -0.788 1.120 -2.036
C 3.312 -4.507 7.431 -0.221 1.122 -3.321
H -0.648 0.489 0.063 2.590 -0.839 -2.497
H 0.059 -0.503 0.928 1.473 -0.829 -0.280
H 0.470 -0.195 0.010 -1.951 0.834 0.416
H -0.199 0.534 -0.152 0.611 -0.471 1.604
H -2.477 1.025 0.038 -2.112 0.397 2.678
H -1.855 0.056 0.136 0.718 0.393 4.041
H -1.813 2.649 3.237 -0.904 0.851 4.791
H -3.340 -1.068 2.235 -1.850 -1.330 4.452
H 0.282 0.090 0.210 -0.553 -3.092 2.673
H 0.537 -0.096 -0.371 -1.732 1.637 -1.804
H -1.953 2.828 -4.701 -0.571 1.620 -4.064

C=C(/C=C/c1ccc(N)cc1)c1ccncc1

Energy above the relaxed shape: 0.827 eV

31
forces, positions
C -1.886 -0.183 3.008 -1.676 0.491 3.230
C 0.255 -1.337 -3.405 -1.381 -0.003 2.065
C -0.765 -1.073 -0.390 -0.307 0.597 1.240
C 0.905 0.379 -0.210 0.140 0.117 0.060
C -1.322 1.162 2.657 1.249 0.688 -0.779
C -1.760 -0.725 2.462 1.978 1.844 -0.384
C 1.238 0.970 -0.535 2.968 2.345 -1.142
C -1.397 -2.138 -1.123 3.296 1.778 -2.364
N -1.292 -2.316 -2.297 4.247 2.350 -3.187
C 0.118 1.936 2.433 2.550 0.620 -2.801
C 1.889 0.462 -1.996 1.527 0.116 -1.966
C 1.917 3.798 0.603 -2.198 -1.172 1.472
C -0.331 0.245 -0.637 -2.835 -1.042 0.261
C -0.695 0.186 -1.661 -3.567 -2.125 -0.178
N 0.634 -0.356 1.943 -3.672 -3.292 0.441
C -0.373 1.526 -1.636 -3.039 -3.370 1.660
C -1.630 -3.798 -0.413 -2.293 -2.288 2.199
H 0.959 0.555 -0.708 -2.510 0.045 3.840
H 0.248 0.286 -0.018 -1.146 1.302 3.690
H 0.558 0.780 0.230 0.075 1.489 1.662
H -0.088 0.098 0.136 -0.275 -0.801 -0.348
H 0.305 -0.601 -1.518 1.756 2.306 0.631
H -0.119 0.063 0.129 3.548 3.202 -0.824
H 2.156 1.660 1.489 4.927 2.838 -2.737
H -0.377 0.763 0.499 4.665 1.662 -3.832
H 0.341 -0.551 -1.300 2.761 0.156 -3.711
H -0.653 -0.984 -0.288 0.992 -0.723 -2.304
H 0.036 -0.375 0.414 -2.786 -0.132 -0.346
H 0.431 -0.166 0.751 -4.112 -2.037 -1.144
H 0.095 -0.560 0.367 -3.177 -4.289 2.176
H 0.599 0.294 1.016 -1.810 -2.481 3.113

CC(=O)NCO/C=C\c1ccc(F)cc1

Energy above the relaxed shape: 5.152 eV

27
forces, positions
C 3.555 0.694 -3.357 -3.522 -1.829 -2.065
C 8.255 -18.693 3.432 -3.393 -0.747 -1.126
O -8.246 20.349 -1.190 -3.761 0.235 -1.106
N -1.442 3.944 -0.570 -2.629 -1.207 -0.017
C 4.213 -1.613 -0.949 -2.343 -0.422 1.069
O -2.278 -1.725 1.901 -0.874 0.093 0.992
C 1.495 -0.704 0.140 -0.712 1.005 0.056
C 0.525 0.131 1.532 0.483 1.400 -0.382
C 1.482 -2.341 -0.820 1.785 1.120 0.233
C -5.424 0.833 1.662 3.006 1.517 -0.545
C -0.334 -1.490 1.771 4.227 1.221 -0.084
C -1.059 1.414 -0.742 4.411 0.398 1.039
F 0.978 0.098 -0.394 5.574 0.063 1.571
C -2.320 -5.004 2.809 3.310 -0.004 1.698
C 9.481 7.919 -6.569 1.950 0.145 1.329
H 0.688 -0.800 0.777 -3.258 -2.815 -1.804
H -1.315 -0.944 1.330 -2.826 -1.479 -2.946
H -3.628 0.060 -1.612 -4.454 -1.873 -2.420
H 1.873 -5.768 0.073 -2.370 -2.076 -0.012
H -2.414 3.915 0.147 -2.968 0.342 1.043
H 0.519 -0.539 1.365 -2.450 -0.962 1.959
H -2.010 1.003 -1.161 -1.575 1.355 -0.367
H 0.430 1.026 -1.235 0.367 2.197 -1.048
H 1.095 -0.844 0.454 2.716 2.253 -1.334
H 3.611 1.403 -1.828 4.964 1.679 -0.563
H -0.011 2.283 -1.113 3.467 -0.913 2.445
H -7.723 -4.608 4.150 1.203 -0.266 1.648

CO/C=C/c1cccc(C#N)c1

Energy above the relaxed shape: 5.883 eV

21
forces, positions
C 6.013 -0.241 1.687 1.160 -3.698 0.434
O -8.191 3.234 -0.095 -0.035 -3.437 0.816
C 2.146 -0.933 0.135 -0.550 -2.128 0.493
C -21.332 4.157 0.864 0.394 -1.228 0.101
C -0.449 -2.349 -1.329 -0.167 0.269 -0.041
C -4.405 -0.872 -1.240 -1.523 0.631 -0.323
C 12.035 -3.970 1.935 -2.050 1.984 -0.433
C -11.219 -0.465 -0.424 -0.906 2.954 -0.445
C 6.958 -2.200 0.927 0.279 2.622 -0.233
C 4.674 6.319 -0.880 1.269 3.610 -0.101
N -3.688 -5.042 0.594 2.025 4.578 -0.163
C -1.972 0.557 0.884 0.717 1.288 -0.147
H 0.842 -1.135 0.472 1.231 -4.746 0.568
H -0.225 -1.136 -0.938 1.869 -3.116 1.140
H -0.564 0.838 -1.524 1.556 -3.539 -0.537
H 2.222 -0.948 0.001 -1.673 -1.894 0.602
H 17.671 -1.388 -0.441 1.234 -1.258 0.087
H 2.507 2.132 1.402 -2.366 -0.234 -0.665
H -6.632 1.599 -2.196 -2.903 2.204 -0.771
H 0.458 2.369 -0.194 -1.360 3.880 -0.525
H 3.151 -0.527 0.361 1.695 1.134 0.041

C=CC#CCOC(F)(F)F

Energy above the relaxed shape: 2.791 eV

15
forces, positions
C -13.257 1.400 -1.894 -1.687 -2.475 2.037
C 3.209 1.028 0.552 -2.241 -1.633 1.123
C -5.383 -6.634 4.161 -1.439 -0.629 0.424
C 6.628 6.909 -4.992 -0.691 0.090 -0.041
C -1.416 -3.998 2.967 0.165 1.095 -0.843
O -1.175 3.100 -3.358 1.572 0.805 -0.381
C 5.449 0.486 2.293 2.382 1.620 -1.148
F -2.421 -0.494 -0.237 2.447 2.953 -0.904
F -2.328 -1.139 -1.560 3.717 1.360 -0.625
F -0.707 -0.667 1.659 2.401 1.505 -2.490
H 10.659 -2.121 1.381 -0.833 -2.727 2.166
H 1.104 1.058 -0.563 -2.445 -3.165 2.540
H -1.848 -0.468 0.241 -3.248 -1.447 0.949
H 0.709 1.485 0.231 -0.283 2.017 -0.581
H 0.774 0.052 -0.884 -0.058 0.841 -1.855

Nc1ccc(CC(=O)NCC(=O)O)cc1

Energy above the relaxed shape: 3.670 eV

27
forces, positions
N -3.460 11.619 5.675 3.706 -0.397 -2.431
C 2.355 6.019 -1.005 2.385 -0.229 -2.027
C -1.798 -6.742 0.542 1.528 -1.172 -1.790
C 1.157 0.018 -1.322 0.212 -0.949 -1.354
C -4.733 -4.738 2.738 -0.246 0.358 -1.297
C 2.309 2.673 -0.966 -1.693 0.522 -0.716
C 2.141 -1.393 -4.229 -1.873 0.492 0.794
O -1.546 0.409 2.529 -3.017 0.571 1.152
N -8.838 2.206 6.291 -0.757 0.169 1.452
C -4.135 -2.280 -0.775 -0.849 0.282 2.912
C 0.896 -0.742 -1.430 -1.579 -0.943 3.634
O -0.013 0.873 0.097 -1.005 -1.736 4.342
O -1.017 2.781 -1.951 -2.829 -1.167 3.242
C -0.705 6.902 0.411 0.630 1.313 -1.475
C 4.120 -0.874 -1.303 1.875 1.130 -1.875
H 3.018 -12.610 -5.329 3.865 -1.154 -2.745
H 0.304 0.479 -0.341 4.095 0.368 -2.920
H -0.834 2.468 0.577 1.877 -2.300 -1.972
H -0.707 -0.100 0.298 -0.369 -1.835 -1.231
H -0.744 -1.027 -0.534 -2.372 -0.165 -1.129
H -0.168 -0.463 0.325 -2.017 1.527 -1.058
H 7.102 -1.276 -3.847 0.024 0.013 1.068
H 4.836 0.149 2.024 0.058 0.324 3.265
H -0.457 1.095 -0.357 -1.393 1.126 3.258
H 0.894 -2.212 1.944 -3.122 -0.386 2.525
H 0.465 -2.117 -0.530 0.304 2.424 -1.284
H -0.442 -1.116 0.471 2.502 2.021 -2.141